Bond lengths and angles (computed, gas phase, atoms numbered as in the SMILES, hydrogens last)

**c1cnnc(C2CC2)c1**

bond: length (Å)
C1:C2: 1.394
C2:N3: 1.329
N3:N4: 1.331
N4:C5: 1.335
C5-C6: 1.477
C6-C7: 1.510
C7-C8: 1.492
C5:C9: 1.399
C9:C1: 1.374
C8-C6: 1.510

angle: value (degrees)
C2-C1-C9: 117.1
C1-C2-N3: 123.3
C2-N3-N4: 119.4
N3-N4-C5: 120.4
N4-C5-C6: 116.7
N4-C5-C9: 122.2
C6-C5-C9: 121.1
C5-C6-C7: 119.1
C5-C6-C8: 119.1
C7-C6-C8: 59.2
C6-C7-C8: 60.4
C7-C8-C6: 60.4
C5-C9-C1: 117.6

**CS(=O)(=O)CSCCc1ccccc1**

bond: length (Å)
C1-S2: 1.765
S2=O3: 1.434
S2=O4: 1.437
S2-C5: 1.785
C5-S6: 1.797
S6-C7: 1.815
C7-C8: 1.528
C8-C9: 1.504
C9:C10: 1.393
C10:C11: 1.393
C11:C12: 1.390
C12:C13: 1.392
C13:C14: 1.389
C14:C9: 1.397

angle: value (degrees)
C1-S2-O3: 108.4
C1-S2-O4: 108.0
C1-S2-C5: 104.5
O3-S2-O4: 119.6
O3-S2-C5: 106.6
O4-S2-C5: 108.7
S2-C5-S6: 116.1
C5-S6-C7: 103.9
S6-C7-C8: 114.8
C7-C8-C9: 112.6
C8-C9-C10: 120.8
C8-C9-C14: 120.3
C10-C9-C14: 118.8
C9-C10-C11: 120.7

**CC(=O)OCN(C)C(=O)Cc1ccccc1**

bond: length (Å)
C1-C2: 1.497
C2=O3: 1.205
C2-O4: 1.347
O4-C5: 1.444
C5-N6: 1.418
N6-C7: 1.456
N6-C8: 1.375
C8=O9: 1.218
C8-C10: 1.519
C10-C11: 1.512
C11:C12: 1.396
C12:C13: 1.389
C13:C14: 1.392
C14:C15: 1.390
C15:C16: 1.392
C16:C11: 1.392

angle: value (degrees)
C1-C2-O3: 125.9
C1-C2-O4: 111.1
O3-C2-O4: 122.9
C2-O4-C5: 114.5
O4-C5-N6: 108.5
C5-N6-C7: 117.0
C5-N6-C8: 122.7
C7-N6-C8: 116.8
N6-C8-O9: 120.9
N6-C8-C10: 118.4
O9-C8-C10: 120.8
C8-C10-C11: 112.0
C10-C11-C12: 120.0
C10-C11-C16: 121.0